A molecule relaxed and distorted: calculated positions (Å); atoms in the order of the SMILES, hydrogens last

**C/N=C(/CC(=O)O)OC**

Relaxed:
atom x y z
C1 1.723 -0.133 -1.817
N2 0.646 -0.691 -1.013
C3 0.126 0.032 -0.110
C4 -0.988 -0.474 0.760
C5 -1.503 -1.904 0.557
O6 -2.386 -2.303 1.270
O7 -0.957 -2.636 -0.397
O8 0.578 1.290 0.084
C9 -0.009 2.109 1.093
H10 2.556 0.185 -1.190
H11 2.067 -0.892 -2.512
H12 1.379 0.736 -2.379
H13 -0.696 -0.409 1.809
H14 -1.860 0.173 0.657
H15 -0.251 -2.086 -0.836
H16 -1.065 2.283 0.896
H17 0.117 1.672 2.081
H18 0.526 3.050 1.045

0.387 eV higher:
atom x y z
C1 1.720 -0.104 -1.840
N2 0.653 -0.731 -1.031
C3 0.109 0.010 -0.087
C4 -0.988 -0.453 0.744
C5 -1.486 -1.936 0.537
O6 -2.334 -2.293 1.261
O7 -0.988 -2.636 -0.420
O8 0.591 1.284 0.091
C9 -0.012 2.073 1.140
H10 2.552 0.176 -1.185
H11 2.079 -0.899 -2.508
H12 1.366 0.749 -2.402
H13 -0.687 -0.423 1.801
H14 -1.881 0.184 0.642
H15 -0.272 -2.066 -0.840
H16 -1.073 2.285 0.881
H17 0.103 1.649 2.074
H18 0.554 3.048 1.062